**Tautomeric equilibria (computed, isolated molecules, 298.15 K, from a machine-learned potential, ±1.5 kJ/mol)**

| tautomer A | tautomer B | ΔH (A to B) (kJ/mol) | ΔG (A to B) (kJ/mol) |
| --- | --- | --- | --- |
| NCN=C(O)OCBr | NCNC(=O)OCBr | -81 | -84 |